**Tautomeric equilibria, computed (isolated molecules, 298.15 K, machine-learned potential, ±2 kJ/mol)**

tautomer A	tautomer B	ΔH (A to B) (kJ/mol)	ΔG (A to B) (kJ/mol)	B at equilibrium (%)
C=CCOC(=O)C(N)C(=O)OC	C=CCOC(O)=C(N)C(=O)OC	47.4	51.9	<1
C=CCOC(=O)C(N)C(=O)OC	C=CCOC(=O)C(=N)C(O)OC	91.5	91.9	<1
C=CCOC(=O)C(N)C(=O)OC	C=CCOC(=O)C(N)=C(O)OC	49.6	51.8	<1
C=CCOC(=O)C(N)C(=O)OC	C=CCOC(O)C(=N)C(=O)OC	83.7	84.1	<1
O=C(O)C1C(Cl)OCCNC1C(F)F	OC(O)=C1C(Cl)OCCNC1C(F)F	90.4	90.6	<1
C#CCC(=O)Nc1cccc(C(N)=O)c1	C#CCC(O)=Nc1cccc(C(=N)O)c1	105.8	108.8	<1
C#CCC(=O)Nc1cccc(C(N)=O)c1	C#CC=C(O)Nc1cccc(C(N)=O)c1	72.7	73.8	<1
C#CCC(=O)Nc1cccc(C(N)=O)c1	C#CC=C(O)Nc1cccc(C(=N)O)c1	121.7	123.4	<1
C#CCC(=O)Nc1cccc(C(N)=O)c1	C#CCC(O)=Nc1cccc(C(N)=O)c1	58.5	60.2	<1
CN1CCC(N)CC1=O	CN1CCC(N)C=C1O	97.8	99.1	<1